Molecules in contact, calculated (isolated molecules, best geometry found, against the relaxed molecules far apart, ±0.004 eV)

{"pair": "CBr (bromomethane) with Fc1ccccc1 (fluorobenzene)", "interaction_energy_ev": -0.138, "closest_contact": "H···C 2.83 Å"}
{"pair": "C=COCCC with Br (hydrogen bromide)", "interaction_energy_ev": -0.149, "closest_contact": "O···H 1.89 Å"}
{"pair": "OC/C=C/Br with C1CCOC1 (tetrahydrofuran)", "interaction_energy_ev": -0.400, "closest_contact": "H···O 1.83 Å"}
{"pair": "O[C@@H](F)S with c1ccoc1 (furan)", "interaction_energy_ev": -0.244, "closest_contact": "H···O 1.90 Å"}
{"pair": "COC=O (methyl formate) with CC#N (acetonitrile)", "interaction_energy_ev": -0.218, "closest_contact": "O···H 2.46 Å"}
{"pair": "C#CCCCO with ClC(Cl)Cl (chloroform)", "interaction_energy_ev": -0.218, "closest_contact": "O···H 2.11 Å"}
{"pair": "C[S@@](=O)C1CC1 with c1ccoc1 (furan)", "interaction_energy_ev": -0.185, "closest_contact": "O···H 2.43 Å"}
{"pair": "CC(=O)/C=N/N with CC=O (acetaldehyde)", "interaction_energy_ev": -0.279, "closest_contact": "H···O 2.00 Å"}
{"pair": "S=CCl with N#Cc1ccccc1 (benzonitrile)", "interaction_energy_ev": -0.184, "closest_contact": "H···N 2.69 Å"}
{"pair": "CC(N)=O (acetamide) with CSSC (dimethyl disulfide)", "interaction_energy_ev": -0.316, "closest_contact": "O···H 2.40 Å"}
{"pair": "[SH-] (hydrosulfide) with CCl (chloromethane)", "interaction_energy_ev": -0.436, "closest_contact": "S···H 3.09 Å"}
{"pair": "O/N=C/C(F)F with S (hydrogen sulfide)", "interaction_energy_ev": -0.210, "closest_contact": "H···S 2.39 Å"}